Bond dissociation enthalpy by substituent, computed (gas phase, 298.15 K, ±0.02 eV):

substituent,molecule,product,bond dissociation enthalpy (eV)
aminomethyl,C=Cc1cc(CN)no1,C=Cc1[c]c(CN)no1 + [H],5.258
benzyl,C=Cc1cc(Cc2ccccc2)no1,C=Cc1[c]c(Cc2ccccc2)no1 + [H],5.261
fluoro,C=Cc1cc(F)no1,C=Cc1[c]c(F)no1 + [H],5.326
cyano,C=Cc1cc(C#N)no1,C=Cc1[c]c(C#N)no1 + [H],5.329
carboxy,C=Cc1cc(C(=O)O)no1,C=Cc1[c]c(C(=O)O)no1 + [H],5.345

substituent,molecule,product,bond dissociation enthalpy (eV)
ethynyl,C#CCC(=O)OCCN,C#C[CH2] + NCCO[C]=O,3.451
cyano,N#CCC(=O)OCCN,[CH2]C#N + NCCO[C]=O,3.613
methylthio,CSCC(=O)OCCN,[CH2]SC + NCCO[C]=O,3.692
mercapto,NCCOC(=O)CS,NCCO[C]=O + [CH2]S,3.699
amino,NCCOC(=O)CN,NCCO[C]=O + [CH2]N,3.749

substituent,molecule,product,bond dissociation enthalpy (eV)
acetamido,CC(=O)NCOC(=O)C[N+](=O)[O-],CC(=O)NCO[C]=O + [CH2][N+](=O)[O-],3.833
trifluoromethyl,O=C(C[N+](=O)[O-])OCC(F)(F)F,O=[C]OCC(F)(F)F + [CH2][N+](=O)[O-],3.838
isopropyl,CC(C)COC(=O)C[N+](=O)[O-],CC(C)CO[C]=O + [CH2][N+](=O)[O-],3.842
methylsulfonyl,CS(=O)(=O)COC(=O)C[N+](=O)[O-],CS(=O)(=O)CO[C]=O + [CH2][N+](=O)[O-],3.862
acetyl,CC(=O)COC(=O)C[N+](=O)[O-],CC(=O)CO[C]=O + [CH2][N+](=O)[O-],3.891